Geometry and vibrations (computed, gas phase, Å, at the energy minimum)

CC(=O)C/C=C(\O)CCN, C7H13NO2:

Frequencies (harmonic, cm-1): 42, 50, 69, 99, 124, 173, 201, 277, 291, 339, 366, 400, 469, 517, 561, 609, 663, 773, 809, 826, 836, 876, 907, 922, 979, 1018, 1026, 1044, 1073, 1103, 1155, 1170, 1226, 1269, 1277, 1305, 1327, 1382, 1389, 1396, 1419, 1461, 1469, 1475, 1480, 1486, 1520, 1656, 1752, 1772, 3014, 3026, 3045, 3061, 3092, 3109, 3119, 3125, 3164, 3196, 3466, 3506, 3592
Zero-point energy: 124.9 kcal/mol
Entropy at 298.15 K (vibrations below 60 cm^-1 counted as 60): 444.1 J/(mol K)
Rotational constants (GHz): 3.374, 0.568, 0.531

23
CC(=O)C/C=C(\O)CCN C7H13NO2
H -1.265 3.602 -0.165
C 1.826 -2.564 -0.439
H 0.840 3.480 0.933
H -1.214 1.578 -1.473
H 0.561 1.133 1.403
N 0.099 2.927 1.344
H 1.933 -1.483 -0.362
C -0.868 -0.825 -0.552
H -1.587 -2.772 -0.010
C -0.965 2.690 0.355
C -0.497 1.648 -0.657
H -1.452 -0.742 -1.457
H -0.353 -2.087 1.080
H -0.252 3.447 2.136
C -0.669 -2.190 0.042
O 0.109 -3.763 -1.578
C 0.397 -2.934 -0.743
H 2.487 -2.971 -1.197
H -1.836 2.311 0.889
C -0.316 0.286 -0.051
O 0.480 0.224 1.054
H 2.091 -2.978 0.536
H 0.453 1.984 -1.086

CC(=O)C/C=C(/O)COc1ccccc1, C12H14O3:

Frequencies (harmonic, cm-1): 28, 39, 42, 60, 100, 112, 127, 137, 208, 238, 260, 300, 389, 414, 419, 469, 494, 504, 515, 534, 552, 617, 626, 631, 703, 765, 798, 822, 835, 844, 874, 904, 909, 980, 998, 1008, 1014, 1039, 1046, 1049, 1083, 1090, 1108, 1172, 1175, 1197, 1238, 1261, 1274, 1281, 1300, 1320, 1330, 1361, 1394, 1396, 1439, 1470, 1483, 1487, 1493, 1502, 1535, 1639, 1653, 1746, 1766, 3025, 3043, 3060, 3102, 3114, 3116, 3164, 3185, 3190, 3192, 3203, 3211, 3217, 3774
Zero-point energy: 149.0 kcal/mol
Entropy at 298.15 K (vibrations below 60 cm^-1 counted as 60): 513.3 J/(mol K)
Rotational constants (GHz): 1.218, 0.284, 0.240

29
CC(=O)C/C=C(/O)COc1ccccc1 C12H14O3
H -1.343 1.837 3.083
H -2.654 -0.178 1.230
H 2.394 1.477 -4.879
H 0.417 -1.434 -1.401
O -1.071 -2.061 1.741
C -0.317 1.336 1.354
H -3.041 0.136 2.926
H 1.312 -2.413 -3.462
H -2.163 -1.767 4.551
C -1.281 1.140 2.259
C 1.916 -0.540 -4.309
C -1.219 -1.526 4.059
C 0.915 0.588 -1.971
C 1.966 0.840 -4.119
H -0.518 -2.342 4.197
H 1.497 2.473 -2.792
O 0.450 1.234 -0.859
C 1.469 1.405 -2.956
H 2.307 -0.981 -5.215
C 0.851 -0.789 -2.150
H 0.728 -0.311 0.484
C 1.359 -1.342 -3.326
H -0.836 -0.615 4.518
C -1.476 -1.299 2.594
H -0.928 -0.126 -0.099
C -0.035 0.421 0.201
C -2.227 -0.034 2.221
H 0.983 2.491 0.635
O 0.543 2.381 1.485

CC(=O)C/C=C(\O)CP(C)C, C8H15O2P:

Frequencies (harmonic, cm-1): 31, 42, 66, 94, 147, 157, 179, 200, 217, 231, 249, 265, 288, 326, 378, 406, 521, 541, 623, 665, 682, 685, 722, 732, 773, 774, 820, 834, 846, 918, 928, 942, 969, 1034, 1046, 1069, 1166, 1177, 1211, 1250, 1265, 1313, 1320, 1332, 1379, 1401, 1434, 1454, 1461, 1467, 1470, 1477, 1478, 1484, 1488, 1702, 1746, 3022, 3032, 3041, 3043, 3056, 3111, 3112, 3112, 3116, 3118, 3121, 3133, 3165, 3205, 3584
Zero-point energy: 137.0 kcal/mol
Entropy at 298.15 K (vibrations below 60 cm^-1 counted as 60): 486.0 J/(mol K)
Rotational constants (GHz): 1.454, 0.568, 0.540

26
CC(=O)C/C=C(\O)CP(C)C C8H15O2P
H 1.855 2.035 1.028
O 1.349 -0.860 2.088
C -0.029 0.775 -2.460
H 0.734 0.756 -3.239
H 2.288 1.964 2.728
C 2.167 1.361 1.827
C -2.016 -0.629 -0.996
H -2.658 0.232 -1.178
P -0.955 -0.809 -2.518
H -1.301 1.597 0.357
H -0.815 0.177 2.956
C -1.301 -0.485 0.302
H 0.451 0.935 -1.493
H -0.353 1.843 2.562
H -2.653 -1.513 -0.949
H -0.253 -1.581 1.483
O -0.978 -1.686 0.843
C -0.325 0.812 2.214
H 3.108 0.884 1.573
H -0.048 -2.909 -1.693
C 1.102 0.333 2.065
C 0.370 -1.932 -1.927
H -0.702 1.607 -2.670
H 0.881 -1.550 -1.043
C -1.010 0.696 0.874
H 1.094 -2.053 -2.733

CC(=O)C/C=C(/O)CS, C6H10O2S:

Frequencies (harmonic, cm-1): 45, 80, 89, 117, 135, 215, 241, 310, 340, 351, 446, 461, 479, 526, 551, 663, 724, 787, 805, 826, 852, 887, 987, 1012, 1040, 1103, 1178, 1193, 1217, 1265, 1274, 1298, 1357, 1397, 1408, 1466, 1469, 1474, 1487, 1752, 1776, 2694, 3018, 3043, 3064, 3085, 3114, 3156, 3164, 3189, 3737
Zero-point energy: 94.8 kcal/mol
Entropy at 298.15 K (vibrations below 60 cm^-1 counted as 60): 427.1 J/(mol K)
Rotational constants (GHz): 2.110, 0.858, 0.669

19
CC(=O)C/C=C(/O)CS C6H10O2S
H -0.492 1.182 -1.190
C -0.782 -0.220 1.271
S 1.389 2.677 -1.033
O 2.533 -0.120 -1.762
H -1.359 -0.844 -0.647
C -0.576 -1.130 0.065
H 1.318 2.356 0.265
O -0.105 0.764 1.464
H -0.821 -2.150 0.361
H 0.449 1.295 -2.686
H -1.623 -1.499 2.747
C 1.266 -0.054 -1.257
H -2.117 0.203 2.889
C 0.511 1.187 -1.602
C -1.909 -0.604 2.193
H -2.803 -0.853 1.621
C 0.790 -1.075 -0.541
H 1.463 -1.899 -0.349
H 2.868 0.785 -1.808

CC(=O)C/C=C(/O)C[N+](=O)[O-], C6H9NO4:

Frequencies (harmonic, cm-1): 38, 44, 66, 67, 101, 135, 222, 242, 305, 389, 394, 476, 497, 514, 538, 551, 612, 641, 766, 801, 862, 864, 911, 935, 992, 1027, 1049, 1091, 1174, 1213, 1249, 1285, 1303, 1318, 1340, 1397, 1404, 1432, 1468, 1472, 1486, 1503, 1614, 1744, 1770, 3042, 3069, 3093, 3113, 3125, 3166, 3187, 3209, 3710
Zero-point energy: 97.2 kcal/mol
Entropy at 298.15 K (vibrations below 60 cm^-1 counted as 60): 452.6 J/(mol K)
Rotational constants (GHz): 2.041, 0.610, 0.526

20
CC(=O)C/C=C(/O)C[N+](=O)[O-] C6H9NO4
O 1.849 -1.844 0.026
H -0.116 1.765 1.748
H 0.011 0.419 -1.642
H 0.116 -1.328 -1.968
H -3.302 -0.217 1.651
H 2.297 -2.041 -0.808
C -1.650 0.715 0.661
H 1.039 -0.347 1.869
O 1.929 0.804 -3.038
H -2.575 1.152 2.524
C -0.215 1.187 0.830
C 0.634 -0.461 -1.560
C 0.700 -0.008 0.899
C -2.369 0.276 1.906
N 1.821 -0.254 -2.454
H 0.027 1.837 -0.009
O 2.617 -1.189 -2.534
O -2.159 0.664 -0.438
C 1.082 -0.737 -0.155
H -1.735 -0.390 2.491

CC(=O)C/C=C(\O)C[N+](=O)[O-], C6H9NO4:

Frequencies (harmonic, cm-1): 32, 42, 56, 114, 133, 156, 161, 224, 312, 360, 381, 466, 511, 548, 554, 642, 687, 727, 765, 796, 824, 849, 944, 969, 1020, 1042, 1048, 1085, 1177, 1212, 1222, 1262, 1329, 1347, 1394, 1407, 1417, 1458, 1469, 1473, 1484, 1489, 1612, 1729, 1749, 3043, 3046, 3101, 3113, 3124, 3169, 3169, 3216, 3504
Zero-point energy: 97.4 kcal/mol
Entropy at 298.15 K (vibrations below 60 cm^-1 counted as 60): 447.2 J/(mol K)
Rotational constants (GHz): 2.215, 0.567, 0.510

20
CC(=O)C/C=C(\O)C[N+](=O)[O-] C6H9NO4
O -3.638 1.372 -0.020
H 0.504 -0.650 2.044
O -0.910 -1.871 -0.111
H 1.160 0.971 1.776
H 3.760 -0.277 -0.559
C -0.368 0.405 0.391
O 1.796 -1.722 0.092
H 0.031 -2.039 0.088
H -0.613 1.442 0.226
C 1.908 -0.567 0.464
H 2.756 1.190 -0.378
C -1.120 -0.538 -0.186
O -2.305 1.939 -1.636
C 0.804 0.071 1.281
H 3.623 0.560 1.010
C -2.353 -0.288 -1.004
H -2.162 -0.472 -2.057
C 3.095 0.271 0.101
H -3.159 -0.919 -0.641
N -2.810 1.121 -0.881